# Computed vibrations (isolated molecules, harmonic)

## C#C[C@H]1C[C@H]([C@@](C)(Cl)CNC)CCC[C@H]1NN/C=N\O, C14H25ClN4O

Harmonic vibrations (cm^-1): 23, 31, 54, 54, 77, 95, 103, 112, 115, 130, 149, 179, 197, 220, 242, 254, 261, 277, 290, 300, 308, 323, 342, 348, 351, 376, 387, 417, 452, 456, 516, 536, 563, 571, 618, 632, 643, 658, 664, 706, 734, 750, 810, 832, 846, 865, 880, 895, 903, 930, 943, 946, 954, 1006, 1008, 1039, 1050, 1067, 1090, 1100, 1123, 1138, 1159, 1161, 1171, 1182, 1186, 1201, 1208, 1231, 1254, 1262, 1278, 1286, 1302, 1311, 1314, 1335, 1340, 1349, 1355, 1374, 1381, 1387, 1397, 1400, 1406, 1417, 1420, 1460, 1476, 1485, 1487, 1490, 1494, 1500, 1501, 1505, 1509, 1514, 1525, 1532, 1730, 2165, 2969, 2975, 3015, 3025, 3031, 3036, 3041, 3043, 3047, 3051, 3055, 3067, 3073, 3077, 3098, 3103, 3122, 3126, 3161, 3227, 3457, 3512, 3516, 3558, 3865
Zero-point energy: 245.4 kcal/mol
Entropy at 298.15 K (vibrations below 60 cm^-1 counted as 60): 642.6 J/(mol K)
Rotational constants (GHz): 0.491, 0.147, 0.127

## C#C[C@H]1C[C@H]([C@@](C)(/N=C\c2cccs2)C(=O)OCP(C)C)[C@]1(F)Cl, C17H20ClFNO2PS

Harmonic vibrations (cm^-1): 28, 31, 39, 41, 49, 71, 80, 90, 96, 102, 116, 138, 147, 164, 174, 192, 205, 213, 217, 236, 259, 266, 271, 276, 291, 300, 310, 318, 349, 370, 406, 440, 464, 486, 495, 503, 513, 571, 595, 627, 649, 659, 662, 676, 680, 718, 725, 728, 736, 747, 761, 778, 810, 839, 844, 871, 878, 898, 907, 915, 928, 938, 942, 948, 952, 971, 998, 1007, 1022, 1060, 1068, 1094, 1101, 1122, 1136, 1147, 1154, 1166, 1233, 1249, 1257, 1260, 1266, 1273, 1286, 1312, 1324, 1347, 1359, 1366, 1383, 1409, 1426, 1463, 1466, 1467, 1471, 1479, 1482, 1490, 1501, 1509, 1564, 1692, 1779, 2180, 3033, 3035, 3051, 3061, 3094, 3094, 3104, 3106, 3122, 3123, 3125, 3127, 3128, 3139, 3152, 3168, 3217, 3233, 3254, 3463
Zero-point energy: 211.4 kcal/mol
Entropy at 298.15 K (vibrations below 60 cm^-1 counted as 60): 717.8 J/(mol K)
Rotational constants (GHz): 0.286, 0.147, 0.110

## C#C[C@H]1C[C@@H]([C@](C)(/N=C\c2cccs2)C(=O)OCP(C)C)[C@]1(F)Cl, C17H20ClFNO2PS

Harmonic vibrations (cm^-1): 20, 30, 34, 38, 45, 58, 73, 79, 87, 110, 127, 135, 157, 176, 179, 186, 193, 201, 214, 217, 227, 241, 262, 265, 281, 297, 316, 321, 348, 358, 397, 441, 456, 482, 501, 516, 519, 571, 608, 617, 650, 657, 662, 680, 688, 725, 728, 733, 744, 757, 760, 780, 814, 841, 862, 876, 878, 898, 909, 917, 930, 938, 942, 948, 965, 971, 1000, 1001, 1042, 1068, 1072, 1094, 1105, 1106, 1132, 1155, 1166, 1211, 1223, 1244, 1250, 1258, 1283, 1289, 1290, 1314, 1326, 1350, 1354, 1387, 1392, 1415, 1451, 1460, 1462, 1466, 1469, 1478, 1480, 1494, 1498, 1510, 1563, 1678, 1784, 2181, 3032, 3035, 3049, 3069, 3083, 3088, 3094, 3104, 3106, 3123, 3125, 3126, 3129, 3141, 3172, 3176, 3223, 3252, 3256, 3463
Zero-point energy: 211.6 kcal/mol
Entropy at 298.15 K (vibrations below 60 cm^-1 counted as 60): 723.3 J/(mol K)
Rotational constants (GHz): 0.317, 0.137, 0.113